# Calculated bond dissociation enthalpies (isolated molecules, 298.15 K, machine-learned potential, ±0.5 kcal/mol)

## CC(=O)Nc1cc(CC#N)[nH]n1

| bond | radicals formed | bond dissociation enthalpy (kcal/mol) |
| --- | --- | --- |
| C-C | [CH3] + N#CCc1cc(N[C]=O)n[nH]1 | 89.3 |
| C-N | C[C]=O + N#CCc1cc([NH])n[nH]1 | 85.4 |
| C-N | CC([NH])=O + N#CCc1c[c]n[nH]1 | 117.4 |
| C-C | CC(=O)Nc1c[c][nH]n1 + [CH2]C#N | 102.3 |
| C-C | [CH2]c1cc(NC(C)=O)n[nH]1 + [C]#N | 106.5 |
| C-H | [CH2]C(=O)Nc1cc(CC#N)[nH]n1 + [H] | 98.0 |
| N-H | CC(=O)[N]c1cc(CC#N)[nH]n1 + [H] | 100.4 |
| C-H | CC(=O)Nc1[c]c(CC#N)[nH]n1 + [H] | 121.8 |
| C-H | CC(=O)Nc1cc([CH]C#N)[nH]n1 + [H] | 81.4 |
| N-H | CC(=O)NC1=N[N]C(CC#N)=C1 + [H] | 98.0 |

## N#CC(N)(F)Cc1ccncc1

| bond | radicals formed | bond dissociation enthalpy (kcal/mol) |
| --- | --- | --- |
| C-C | [C]#N + N[C](F)Cc1ccncc1 | 112.6 |
| C-N | N#C[C](F)Cc1ccncc1 + [NH2] | 87.8 |
| C-F | N#C[C](N)Cc1ccncc1 + [F] | 100.7 |
| C-C | N#C[C](N)F + [CH2]c1ccncc1 | 73.3 |
| C-C | [CH2]C(N)(F)C#N + [c]1ccncc1 | 105.0 |
| N-H | N#CC([NH])(F)Cc1ccncc1 + [H] | 107.2 |
| C-H | N#CC(N)(F)[CH]c1ccncc1 + [H] | 92.9 |
| C-H | N#CC(N)(F)Cc1[c]cncc1 + [H] | 113.5 |
| C-H | N#CC(N)(F)Cc1c[c]ncc1 + [H] | 107.5 |

## N#Cc1cc(S)[nH]n1

| bond | radicals formed | bond dissociation enthalpy (kcal/mol) |
| --- | --- | --- |
| C-C | [C]#N + Sc1c[c]n[nH]1 | 136.0 |
| C-S | N#Cc1c[c][nH]n1 + [SH] | 94.5 |
| C-H | N#Cc1[c]c(S)[nH]n1 + [H] | 122.6 |
| S-H | N#Cc1cc([S])[nH]n1 + [H] | 77.6 |
| N-H | N#CC1=N[N]C(S)=C1 + [H] | 99.0 |

## O=C(O)c1ccc2cc(C3CC3)oc2c1

| bond | radicals formed | bond dissociation enthalpy (kcal/mol) |
| --- | --- | --- |
| C-O | O=[C]c1ccc2cc(C3CC3)oc2c1 + [OH] | 108.3 |
| C-C | O=[C]O + [c]1ccc2cc(C3CC3)oc2c1 | 108.0 |
| C-C | O=C(O)c1ccc2c[c]oc2c1 + [CH]1CC1 | 122.2 |
| O-H | [O]C(=O)c1ccc2cc(C3CC3)oc2c1 + [H] | 108.1 |
| C-H | O=C(O)c1[c]cc2cc(C3CC3)oc2c1 + [H] | 114.3 |
| C-H | O=C(O)c1c[c]c2cc(C3CC3)oc2c1 + [H] | 113.7 |
| C-H | O=C(O)c1ccc2[c]c(C3CC3)oc2c1 + [H] | 119.6 |
| C-H | O=C(O)c1ccc2cc([C]3CC3)oc2c1 + [H] | 95.3 |
| C-H | O=C(O)c1ccc2cc(C3[CH]C3)oc2c1 + [H] | 109.0 |
| C-H | O=C(O)c1[c]c2oc(C3CC3)cc2cc1 + [H] | 116.1 |

## CC(=O)OCOC=O

| bond | radicals formed | bond dissociation enthalpy (kcal/mol) |
| --- | --- | --- |
| C-C | [CH3] + O=[C]OCOC=O | 95.1 |
| C-O | C[C]=O + [O]COC=O | 96.4 |
| C-O | CC([O])=O + [CH2]OC=O | 89.3 |
| C-O | [CH2]OC(C)=O + [O]C=O | 92.0 |
| C-O | CC(=O)OC[O] + [CH]=O | 95.9 |
| C-H | [CH2]C(=O)OCOC=O + [H] | 98.5 |
| C-H | CC(=O)O[CH]OC=O + [H] | 100.7 |
| C-H | CC(=O)OCO[C]=O + [H] | 98.9 |

## C#CC=CCCO

| bond | radicals formed | bond dissociation enthalpy (kcal/mol) |
| --- | --- | --- |
| C-C | [C]#C + [CH]=CCCO | 138.5 |
| C-C | [CH]=CC#C + [CH2]CO | 104.4 |
| C-C | C#CC=C[CH2] + [CH2]O | 68.8 |
| C-O | C#CC=CC[CH2] + [OH] | 95.2 |
| C-H | [C]#CC=CCCO + [H] | 130.0 |
| C-H | C#C[C]=CCCO + [H] | 102.0 |
| C-H | C#CC=[C]CCO + [H] | 109.7 |
| C-H | C#CC=C[CH]CO + [H] | 83.5 |
| C-H | C#CC=CC[CH]O + [H] | 94.6 |
| O-H | C#CC=CCC[O] + [H] | 105.4 |